Deprotonation enthalpies, calculated (gas phase, 298.15 K, from a machine-learned potential, ±2 kJ/mol)

**NC(O)c1c[nH]nn1**

ion formed,atom,deprotonation enthalpy (kJ/mol)
NC(O)c1c[n-]nn1,N,1403
NC([O-])c1c[nH]nn1,O,1534
[NH-]C(O)c1c[nH]nn1,N,1588

**NC(O)c1cncnn1**

ion formed,atom,deprotonation enthalpy (kJ/mol)
NC([O-])c1cncnn1,O,1493
[NH-]C(O)c1cncnn1,N,1556

**NC(S)Cc1cncs1**

ion formed,atom,deprotonation enthalpy (kJ/mol)
NC([S-])Cc1cncs1,S,1425

**NC1(B(O)O)CCC1**

ion formed,atom,deprotonation enthalpy (kJ/mol)
NC1(B([O-])O)CCC1,O,1495